# Vibrations, calculated (gas phase, harmonic)

## C[S@](=O)CC(=O)CO, C4H8O3S

Vibrational wavenumbers, cm⁻¹: 38, 99, 138, 194, 199, 236, 304, 353, 401, 475, 506, 564, 662, 700, 710, 798, 882, 958, 960, 1010, 1072, 1128, 1133, 1206, 1245, 1276, 1347, 1369, 1434, 1451, 1458, 1469, 1471, 1762, 3026, 3051, 3080, 3098, 3155, 3159, 3165, 3653
Zero-point energy: 325 kJ/mol
Entropy at 298.15 K (vibrations below 60 cm^-1 counted as 60): 392.2 J/(mol K)
Rotational constants (GHz): 2.340, 1.553, 1.126

## C[S@](=O)CC(=O)Cl, C3H5ClO2S

Vibrational wavenumbers, cm⁻¹: 29, 72, 132, 217, 268, 305, 347, 389, 459, 539, 645, 681, 776, 879, 951, 990, 1058, 1124, 1174, 1221, 1338, 1450, 1452, 1474, 1831, 3044, 3080, 3151, 3159, 3162
Zero-point energy: 212 kJ/mol
Entropy at 298.15 K (vibrations below 60 cm^-1 counted as 60): 381.6 J/(mol K)
Rotational constants (GHz): 3.220, 1.104, 1.006